# Conformers, computed (isolated molecules, atoms numbered as in the SMILES, hydrogens last, ±0.4 kJ/mol)

## C=C[C@H](OC/C=C/C(C)C)[C@H]1CO1

| conformer | shape | ΔE (kJ/mol) |
| --- | --- | --- |
| 1 | C1-C2-C3-O4 5°; C2-C3-O4-C5 87°; C3-O4-C5-C6 74°; O4-C5-C6-C7 -118°; C6-C7-C8-C9 -119° | 0.0 |
| 2 | C1-C2-C3-O4 6°; C2-C3-O4-C5 87°; C3-O4-C5-C6 73°; O4-C5-C6-C7 -119°; C6-C7-C8-C9 2° | 0.9 |
| 3 | C1-C2-C3-O4 3°; C2-C3-O4-C5 101°; C3-O4-C5-C6 71°; O4-C5-C6-C7 -121°; C6-C7-C8-C9 2° | 2.4 |
| 4 | C1-C2-C3-O4 -122°; C2-C3-O4-C5 72°; C3-O4-C5-C6 -177°; O4-C5-C6-C7 -119°; C6-C7-C8-C9 122° | 3.5 |
| 5 | C1-C2-C3-O4 -133°; C2-C3-O4-C5 149°; C3-O4-C5-C6 179°; O4-C5-C6-C7 -124°; C6-C7-C8-C9 116° | 3.9 |

## C=C[C@H](OC/C=C/C(C)C)[C@@H]1CO1

| conformer | shape | ΔE (kJ/mol) |
| --- | --- | --- |
| 1 | C1-C2-C3-O4 2°; C2-C3-O4-C5 168°; C3-O4-C5-C6 -68°; O4-C5-C6-C7 117°; C6-C7-C8-C9 -124° | 0.0 |
| 2 | C1-C2-C3-O4 9°; C2-C3-O4-C5 85°; C3-O4-C5-C6 73°; O4-C5-C6-C7 -118°; C6-C7-C8-C9 -113° | 2.4 |
| 3 | C1-C2-C3-O4 0°; C2-C3-O4-C5 155°; C3-O4-C5-C6 -80°; O4-C5-C6-C7 -7°; C6-C7-C8-C9 2° | 2.8 |
| 4 | C1-C2-C3-O4 5°; C2-C3-O4-C5 85°; C3-O4-C5-C6 73°; O4-C5-C6-C7 -119°; C6-C7-C8-C9 -119° | 2.8 |
| 5 | C1-C2-C3-O4 -121°; C2-C3-O4-C5 73°; C3-O4-C5-C6 -176°; O4-C5-C6-C7 6°; C6-C7-C8-C9 -115° | 6.5 |

## C=C[C@H](OC/C=C\C(C)C)[C@H]1CO1

| conformer | shape | ΔE (kJ/mol) |
| --- | --- | --- |
| 1 | C1-C2-C3-O4 -129°; C2-C3-O4-C5 75°; C3-O4-C5-C6 76°; O4-C5-C6-C7 -114°; C6-C7-C8-C9 125° | 0.0 |
| 2 | C1-C2-C3-O4 -123°; C2-C3-O4-C5 79°; C3-O4-C5-C6 73°; O4-C5-C6-C7 -119°; C6-C7-C8-C9 -112° | 1.3 |
| 3 | C1-C2-C3-O4 -129°; C2-C3-O4-C5 64°; C3-O4-C5-C6 64°; O4-C5-C6-C7 69°; C6-C7-C8-C9 126° | 5.6 |
| 4 | C1-C2-C3-O4 1°; C2-C3-O4-C5 151°; C3-O4-C5-C6 -64°; O4-C5-C6-C7 -65°; C6-C7-C8-C9 -119° | 6.5 |
| 5 | C1-C2-C3-O4 -122°; C2-C3-O4-C5 71°; C3-O4-C5-C6 -177°; O4-C5-C6-C7 -113°; C6-C7-C8-C9 120° | 7.0 |